Isomers of C4H9ClOS (calculated, gas phase, 298.15 K, ±0.7 kJ/mol)

isomer                  enthalpy above the lowest of these (kJ/mol)
CC[C@@H](Cl)[S@](C)=O   0.0
CC[C@@H](Cl)[S@@](C)=O  2.8